Calculated conformers (isolated molecules, atoms numbered as in the SMILES, hydrogens last, ±0.004 eV):

CSC/C=N\CC(=O)O

conformer  shape                                                                                                                     ΔE (eV)
1          C1-S2-C3-C4 66°; S2-C3-C4-N5 -113°; C4-N5-C6-C7 174°; N5-C6-C7-O8 -177°; C6-C7-O9-H18 0°; hydrogen bond O9-H···N5 1.91 Å  0.000
2          C1-S2-C3-C4 66°; S2-C3-C4-N5 -114°; C4-N5-C6-C7 180°; N5-C6-C7-O8 -179°; C6-C7-O9-H18 0°; hydrogen bond O9-H···N5 1.91 Å  0.001
3          C1-S2-C3-C4 -63°; S2-C3-C4-N5 -78°; C4-N5-C6-C7 -176°; N5-C6-C7-O8 178°; C6-C7-O9-H18 1°; hydrogen bond O9-H···N5 1.92 Å  0.055
4          C1-S2-C3-C4 -66°; S2-C3-C4-N5 117°; C4-N5-C6-C7 74°; N5-C6-C7-O8 -25°; C6-C7-O9-H18 177°                                  0.066
5          C1-S2-C3-C4 176°; S2-C3-C4-N5 88°; C4-N5-C6-C7 -176°; N5-C6-C7-O8 180°; C6-C7-O9-H18 0°; hydrogen bond O9-H···N5 1.92 Å   0.068

CSC/C=N/CC(C)(C)C

conformer  shape                                                                    ΔE (eV)
1          C1-S2-C3-C4 -69°; S2-C3-C4-N5 109°; C4-N5-C6-C7 -123°; N5-C6-C7-C8 62°   0.000
2          C1-S2-C3-C4 -66°; S2-C3-C4-N5 120°; C4-N5-C6-C7 135°; N5-C6-C7-C8 -177°  0.002
3          C1-S2-C3-C4 -75°; S2-C3-C4-N5 102°; C4-N5-C6-C7 114°; N5-C6-C7-C8 174°   0.004
4          C1-S2-C3-C4 73°; S2-C3-C4-N5 -115°; C4-N5-C6-C7 -129°; N5-C6-C7-C8 62°   0.009

CSC/C=N\CC(C)(C)C

conformer  shape                                                                    ΔE (eV)
1          C1-S2-C3-C4 -64°; S2-C3-C4-N5 114°; C4-N5-C6-C7 -161°; N5-C6-C7-C8 -61°  0.000
2          C1-S2-C3-C4 -64°; S2-C3-C4-N5 115°; C4-N5-C6-C7 -180°; N5-C6-C7-C8 180°  0.007
3          C1-S2-C3-C4 62°; S2-C3-C4-N5 82°; C4-N5-C6-C7 -177°; N5-C6-C7-C8 -60°    0.068
4          C1-S2-C3-C4 178°; S2-C3-C4-N5 90°; C4-N5-C6-C7 -159°; N5-C6-C7-C8 -62°   0.074

CSC/C=N\CC(F)(F)F

conformer  shape                                                                    ΔE (eV)
1          C1-S2-C3-C4 66°; S2-C3-C4-N5 -111°; C4-N5-C6-C7 148°; N5-C6-C7-F8 -61°   0.000
2          C1-S2-C3-C4 -65°; S2-C3-C4-N5 114°; C4-N5-C6-C7 179°; N5-C6-C7-F8 -180°  0.010
3          C1-S2-C3-C4 -66°; S2-C3-C4-N5 112°; C4-N5-C6-C7 96°; N5-C6-C7-F8 178°    0.023
4          C1-S2-C3-C4 -58°; S2-C3-C4-N5 -77°; C4-N5-C6-C7 180°; N5-C6-C7-F8 180°   0.054

CSC/C=N\CC(N)=O

conformer  shape                                                                                     ΔE (eV)
1          C1-S2-C3-C4 -66°; S2-C3-C4-N5 115°; C4-N5-C6-C7 -173°; N5-C6-C7-N8 -2°; C6-C7-N8-H18 -1°  0.000
2          C1-S2-C3-C4 -66°; S2-C3-C4-N5 105°; C4-N5-C6-C7 -134°; N5-C6-C7-N8 -17°; C6-C7-N8-H18 1°  0.001
3          C1-S2-C3-C4 63°; S2-C3-C4-N5 79°; C4-N5-C6-C7 176°; N5-C6-C7-N8 4°; C6-C7-N8-H18 -179°    0.063
4          C1-S2-C3-C4 -176°; S2-C3-C4-N5 -89°; C4-N5-C6-C7 175°; N5-C6-C7-N8 1°; C6-C7-N8-H18 -1°   0.071

CSC/C=N\CC1CC1

conformer  shape                                                                    ΔE (eV)
1          C1-S2-C3-C4 -65°; S2-C3-C4-N5 115°; C4-N5-C6-C7 -180°; N5-C6-C7-C8 -36°  0.000
2          C1-S2-C3-C4 -66°; S2-C3-C4-N5 111°; C4-N5-C6-C7 108°; N5-C6-C7-C8 -158°  0.003
3          C1-S2-C3-C4 -64°; S2-C3-C4-N5 115°; C4-N5-C6-C7 -150°; N5-C6-C7-C8 88°   0.004
4          C1-S2-C3-C4 -65°; S2-C3-C4-N5 112°; C4-N5-C6-C7 97°; N5-C6-C7-C8 -40°    0.019
5          C1-S2-C3-C4 65°; S2-C3-C4-N5 -115°; C4-N5-C6-C7 -178°; N5-C6-C7-C8 84°   0.028